Acidities of C=C(O)CS(C)=O (calculated, isolated molecules, 298.15 K, ±1.8 kJ/mol)

ion formed: atom, deprotonation enthalpy (kJ/mol)
C=C([O-])CS(C)=O: O, 1445
C=C(O)[CH-]S(C)=O: C, 1502
C=C(O)CS([CH2-])=O: C, 1515